Interaction energies of acetonitrile, CC#N and acetylene, C#C, C···C (computed, gas phase, molecules kept rigid in the shapes that they have in contact, zero with the same shapes far apart, from a machine-learned potential, ±0.4 kJ/mol)

distance (Å): energy (kJ/mol)
- 2.93: -6
- 3.13: -11
- 3.33: -13
- 3.53: -12
- 3.73: -10
- 4.03: -8
- 4.33: -6
- 4.83: -4
- 5.33: -3
- 6.33: -1
- 7.33: -1
- 9.33: 0